# Geometry (computed, gas phase, Å, at the energy minimum)

18
C6H7FN4
C -1.1619 -1.9901 -0.5908
H -0.8098 -0.2878 1.4379
H -2.2376 1.6847 0.8388
H 1.8870 -1.1717 1.4538
H 3.7570 -0.5972 -0.2177
C 1.7837 -0.5524 0.5827
H -0.6056 2.1883 1.2984
H -1.4751 -0.1335 -1.5213
N 1.1484 0.7359 -1.1048
C -0.7056 0.2031 0.4689
N 2.4127 0.4877 -1.2808
N -0.8124 -3.0913 -0.6110
C -1.1885 1.6470 0.5562
H -1.0587 2.1435 -0.4038
C 0.7211 0.1179 0.0343
F -2.8915 -0.5205 -0.1503
N 2.8021 -0.2889 -0.2622
C -1.5654 -0.5749 -0.5283
SMILES: C[C@H](c1c[nH]nn1)[C@H](F)C#N

18
C6H7FN4
C -0.4479 -1.7877 0.2577
N 1.2896 1.3265 -1.0204
F -2.3720 -0.7596 -1.6688
N 2.1812 1.5566 0.8883
N -2.5833 1.0875 1.1131
C 1.3778 0.4808 1.0265
C -2.1205 0.6620 0.1436
H -1.2653 0.9146 -1.7550
N 2.1229 2.0643 -0.3487
H -0.8153 -1.4117 1.2131
H 1.2807 -0.0615 1.9479
C -0.1950 -0.6471 -0.7159
H 2.7742 1.9944 1.5705
H -1.1900 -2.4722 -0.1454
C -1.4822 0.1031 -1.0618
C 0.8091 0.3367 -0.2128
H 0.4718 -2.3420 0.4347
H 0.1643 -1.0448 -1.6669
SMILES: C[C@H](c1c[nH]nn1)[C@@H](F)C#N

27
C9H9F2N3O4
H 2.8259 -1.4496 0.2974
O -1.6841 -2.7071 -1.0346
N 3.6555 1.4937 0.9714
H 4.3767 2.1558 1.1900
F -1.1615 4.2122 1.1874
H -2.7929 -4.0695 -0.0432
C 2.8469 -0.3949 0.4988
O 0.5398 -2.1503 0.4543
F -1.6944 3.3923 -0.7425
H -3.2430 -2.3819 0.2891
C -2.4083 -3.0697 0.1285
N 3.9938 0.2053 0.7595
H -2.3102 2.5865 0.9647
H 1.9277 2.7130 0.9914
C 2.3424 1.7338 0.8544
C -1.4419 3.0801 0.5377
C 1.7534 0.5139 0.5414
H -1.7642 -3.0765 1.0076
N -0.6562 0.9956 0.2838
C 0.3646 0.2095 0.2748
C -0.0388 -1.2095 -0.0300
H -1.9939 -0.6805 -0.7351
C -0.7493 -1.0747 -2.4147
O 0.0863 -0.2527 -2.6843
O -0.3053 2.3043 0.6302
C -1.2071 -1.4001 -0.9974
H -1.2616 -1.6790 -3.1807
SMILES: CO[C@H](C=O)C(=O)/C(=N/OC(F)F)c1cn[nH]c1

27
C11H13NO2
H 0.7178 3.1327 -0.2868
H 2.2200 -3.7566 -0.8563
H 2.2844 -1.3117 -0.7384
H -1.5325 -0.9306 4.0325
C -0.1414 0.2427 2.8908
H -1.5113 1.5477 -1.2392
C -2.0786 0.2464 0.9017
C 0.0936 0.9051 1.6933
C -0.6228 1.6499 -0.6161
N -0.2722 3.0543 -0.4850
O 0.0894 -0.1302 -1.9873
H 1.0352 1.4143 1.5314
H 0.6199 -1.5425 -3.3266
C 0.5188 0.9454 -1.3213
C 1.1279 -0.9478 -2.5731
H 1.8561 -0.2900 -3.0438
C -0.8764 0.9139 0.6900
C -2.3172 -0.4154 2.1028
H 0.6173 0.2390 3.6607
H -0.7799 3.4694 0.2835
H -3.2576 -0.9249 2.2586
C 1.7681 -1.8177 -1.5443
H -2.8307 0.2450 0.1235
C 1.7317 -3.1471 -1.6022
O 1.6731 1.2859 -1.2431
H 1.2165 -3.6594 -2.4043
C -1.3492 -0.4180 3.0990
SMILES: C=CCOC(=O)[C@H](N)c1ccccc1

30
C10H10N6O3S
C 1.2522 -0.8077 -3.2896
H -0.4361 -3.0010 -0.0062
C -0.4601 1.2793 1.7493
N 1.3421 1.2029 0.4954
H 1.1914 -0.5631 -4.3413
C 2.5000 0.6470 -0.2069
O -0.9116 -2.9775 0.8354
H -3.5798 -0.2488 2.8052
H 0.1235 -2.6607 -3.3956
C -0.6124 2.0198 0.5461
H -1.5275 3.3679 -0.8786
H -3.0127 0.3188 1.2246
S -1.6036 1.0127 3.0409
H 1.3507 0.1054 2.3233
C 0.8103 0.7583 1.6604
C 1.9265 -0.3351 -1.2128
H -1.9299 -2.1450 2.7808
N -1.5283 -1.7252 0.8114
N 1.4325 -1.4493 -0.6891
H 2.8711 1.8475 -1.6345
O 3.2784 1.6166 -0.7907
C -1.7595 2.7662 0.0148
N 0.4816 1.9470 -0.2117
H 3.0857 0.1138 0.5380
C -2.0383 -1.4535 1.9489
N 1.8867 0.0370 -2.4933
N 0.7772 -2.2813 -1.4908
C -2.7093 -0.1455 2.1591
C 0.6740 -1.9688 -2.7762
O -2.8748 2.7224 0.4836
SMILES: O=Cc1nn([C@H](O)c2nccnn2)cc1SC/C=N/O

30
C10H10N6O3S
H -1.3206 1.9462 -2.4700
O 0.6154 -1.5675 1.4912
N -1.2277 1.3981 -0.4677
N -1.8866 0.7678 0.5107
C 0.0228 1.7060 1.3100
O -2.9072 0.8080 -1.9934
H 3.1742 0.1987 0.7164
N 1.6911 -1.1122 0.7095
H 1.3103 -0.1164 3.1896
O -0.9717 0.3449 3.8837
H 0.6111 2.4435 -0.7177
C 2.0287 0.4516 2.6079
H 2.9383 0.6042 3.1870
N 0.4628 0.2685 -2.8664
H 0.2087 -2.2205 0.9177
H -2.6275 -0.0692 2.8004
H -3.1121 0.0753 -1.3994
N 1.3334 -0.6939 -3.1726
C -0.6704 -0.0745 -2.2676
C 1.0133 -1.9406 -2.8594
H -0.4653 -3.2793 -2.0127
N -1.0677 -1.3084 -1.9367
C -0.2012 -2.2560 -2.2466
C -0.0659 1.9500 -0.0416
H 1.7416 -2.6979 -3.1090
C -1.6208 0.3739 2.8623
C -1.5679 1.0804 -1.8619
C 2.3439 -0.1834 1.2970
C -1.1539 0.9690 1.6063
S 1.3710 2.1336 2.3333
SMILES: O=Cc1nn([C@H](O)c2nccnn2)cc1SC/C=N\O